Tautomers (calculated, gas phase, 298.15 K, ±0.6 kcal/mol)

tautomer A: tautomer B, ΔH (A to B) (kcal/mol), ΔG (A to B) (kcal/mol)
C=CC(NC=CCC(C)=O)C(C)=O: CC=C(NC=CCC(C)=O)C(C)=O, -8.1, -8.0
C=CC(NC=CCC(C)=O)C(C)=O: C=C(O)CC=CNC(=CC)C(=C)O, 17.7, 18.5
C=CC(NC=CCC(C)=O)C(C)=O: C=CC(N=CCCC(C)=O)C(C)=O, -2.5, -3.7
C=CC(NC=CCC(C)=O)C(C)=O: C=CC(NC=CC=C(C)O)C(C)=O, 5.2, 5.9
C=CC(NC=CCC(C)=O)c1ccncc1: C=CC(NC=CC=C(C)O)c1ccncc1, 6.0, 6.5
C=CC(NC=CCC(C)=O)c1ccncc1: C=CC(N=CCC=C(C)O)c1ccncc1, 5.1, 5.6
C=CC(NC=CCC(C)=O)c1ccncc1: C=CC(N=CCCC(C)=O)c1ccncc1, -4.9, -4.9
C=CC(NC=CCC(C)=O)c1ccncc1: C=CC(NC=CCC(=C)O)c1ccncc1, 13.3, 13.3
C=CC(NC=CCC)C(N)=O: C=CC(NC=CCC)=C(N)O, 15.2, 15.4
C=CC(NC=CCC)C(N)=O: C=CC(N=CCCC)C(N)=O, -4.7, -4.9
C=CC(NC=CCC)C(N)=O: C=CC(N=CCCC)=C(N)O, 7.9, 8.5
C=CC(NC=CCC)C(N)=O: C=CC(NC=CCC)C(=N)O, 14.2, 14.3